Calculated positions (Å), a relaxed molecule. Atoms in no particular order

25
C7H14O2SSi
H -2.395 0.918 -0.373
H 1.810 -0.084 0.191
Si -0.249 1.136 0.831
S -2.412 -1.943 -0.285
C -1.350 -0.855 -0.832
O 0.666 -2.592 -0.076
C 1.378 -2.717 -2.372
H 1.734 1.486 -0.620
C -1.381 0.603 -0.613
H -0.496 3.543 0.270
H 2.190 1.386 1.081
C -0.602 0.081 2.320
C -0.658 2.927 1.156
H 1.868 -1.879 -2.863
H -0.327 -0.956 2.130
C 0.579 -2.225 -1.209
H -0.028 0.436 3.178
H -1.698 3.044 1.464
H -1.660 0.105 2.588
H 2.111 -3.436 -2.026
H 0.707 -3.180 -3.093
O -0.260 -1.210 -1.613
C 1.535 0.964 0.317
H -1.031 1.125 -1.505
H -0.029 3.323 1.956

Bonds of each atom but hydrogen, with their lengths:
Si3: C9 1.911, C12 1.859, C13 1.866, C23 1.865
S4: C5 1.616
C5: S4 1.616, C9 1.475, O22 1.387
O6: C16 1.194
C7: H14 1.088, C16 1.494, H20 1.083, H21 1.088
C9: H1 1.089, Si3 1.911, C5 1.475, H24 1.091
C12: Si3 1.859, H15 1.090, H17 1.092, H19 1.092
C13: Si3 1.866, H10 1.091, H18 1.091, H25 1.092
C16: O6 1.194, C7 1.494, O22 1.377
O22: C5 1.387, C16 1.377
C23: H2 1.091, Si3 1.865, H8 1.091, H11 1.091

Double bonds: S4=C5, O6=C16

SMILES: CC(=O)OC(=S)C[Si](C)(C)C

Atoms in the order of the SMILES: C7, C16, O6, O22, C5, S4, C9, Si3, C12, C13, C23